# Reaction enthalpies from bond strengths, computed (gas phase, 298.15 K, bond dissociation enthalpies in kJ/mol, ±2 kJ/mol)

CCC1CC(C=O)CO1 + O → CCO + O=CC1CCOC1: ΔH 70.6 kJ/mol
  broken: C-C in CCC1CC(C=O)CO1 360.6, O-H in O 496.4
  formed: C-O in CCO 392.7, C-H in O=CC1CCOC1 393.7